A relaxed molecule: calculated positions (Å); atoms in no particular order

H1: at (4.039, -0.504, 2.802)
H2: at (-2.077, 2.229, -1.802)
C3: at (2.463, -1.811, 2.136)
C4: at (-0.989, 0.106, -0.551)
H5: at (0.762, -2.859, 1.328)
C6: at (1.281, -1.916, 1.424)
H7: at (-3.669, 2.375, -2.315)
O8: at (-0.098, 1.630, -2.175)
C9: at (-0.120, 0.505, -1.727)
C10: at (-2.305, -0.334, -1.117)
H11: at (3.060, 1.491, 1.714)
H12: at (0.437, -0.323, -2.197)
N13: at (-3.025, 1.896, -1.713)
H14: at (-1.117, 0.972, 0.110)
H15: at (-2.519, -1.391, -1.091)
C16: at (1.376, 0.444, 0.915)
H17: at (2.879, -2.690, 2.607)
C18: at (3.116, -0.583, 2.246)
C19: at (-3.190, 0.528, -1.640)
C20: at (2.566, 0.532, 1.636)
H21: at (-4.141, 0.158, -1.996)
H22: at (0.973, 1.332, 0.452)
O23: at (-0.435, -0.997, 0.137)
C24: at (0.735, -0.787, 0.813)

Bonds of each atom but hydrogen, with their lengths:
C3: C6 1.384, H17 1.081, C18 1.395
C4: C9 1.516, C10 1.499, H14 1.097, O23 1.413
C6: C3 1.384, H5 1.081, C24 1.395
O8: C9 1.211
C9: C4 1.516, O8 1.211, H12 1.103
C10: C4 1.499, H15 1.079, C19 1.342
N13: H2 1.009, H7 1.003, C19 1.380
C16: C20 1.394, H22 1.080, C24 1.392
C18: H1 1.080, C3 1.395, C20 1.385
C19: C10 1.342, N13 1.380, H21 1.081
C20: H11 1.082, C16 1.394, C18 1.385
O23: C4 1.413, C24 1.367
C24: C6 1.395, C16 1.392, O23 1.367

Double bonds: O8=C9, C10=C19
Aromatic bonds: C3:C6, C3:C18, C6:C24, C16:C20, C16:C24, C18:C20

SMILES: N/C=C\[C@H](C=O)Oc1ccccc1

Atoms in the order of the SMILES: N13, C19, C10, C4, C9, O8, O23, C24, C6, C3, C18, C20, C16